Vibrations (calculated, isolated molecules, harmonic):

**C=C[C@H]1C[C@H]2C[C@@H]2[C@H](N(C)c2ncncn2)O1, C12H16N4O**

Vibrational wavenumbers, cm⁻¹: 34, 52, 74, 94, 120, 124, 135, 162, 193, 242, 264, 331, 332, 362, 377, 395, 415, 443, 482, 549, 555, 570, 597, 674, 704, 719, 789, 822, 831, 843, 855, 885, 943, 947, 952, 975, 990, 1002, 1011, 1015, 1031, 1046, 1050, 1086, 1112, 1124, 1154, 1166, 1173, 1175, 1188, 1193, 1208, 1237, 1256, 1283, 1296, 1311, 1336, 1345, 1356, 1369, 1393, 1418, 1427, 1428, 1439, 1462, 1467, 1498, 1507, 1514, 1520, 1566, 1574, 1631, 1696, 3015, 3034, 3042, 3083, 3095, 3111, 3128, 3131, 3138, 3144, 3166, 3177, 3178, 3181, 3230, 3239
Zero-point energy: 724 kJ/mol
Entropy at 298.15 K (vibrations below 60 cm^-1 counted as 60): 513.2 J/(mol K)
Rotational constants (GHz): 1.172, 0.281, 0.252

**CCC(=N)Cc1ccncc1, C9H12N2**

Vibrational wavenumbers, cm⁻¹: 16, 31, 76, 92, 206, 227, 255, 321, 385, 402, 469, 524, 529, 671, 679, 748, 777, 802, 831, 852, 891, 922, 961, 981, 993, 1006, 1009, 1070, 1092, 1105, 1108, 1142, 1188, 1231, 1244, 1269, 1281, 1317, 1349, 1368, 1405, 1421, 1447, 1483, 1490, 1511, 1514, 1530, 1611, 1646, 1696, 3036, 3045, 3062, 3084, 3119, 3124, 3127, 3168, 3174, 3187, 3194, 3433
Zero-point energy: 514 kJ/mol
Entropy at 298.15 K (vibrations below 60 cm^-1 counted as 60): 425.9 J/(mol K)
Rotational constants (GHz): 2.152, 0.678, 0.584

**NC/C=C\CP(=O)(O)O, C4H10NO3P**

Vibrational wavenumbers, cm⁻¹: 47, 83, 134, 202, 226, 238, 283, 329, 344, 376, 398, 438, 491, 534, 606, 712, 803, 854, 881, 897, 910, 979, 991, 1001, 1015, 1051, 1065, 1084, 1160, 1210, 1242, 1281, 1292, 1314, 1318, 1402, 1445, 1468, 1529, 1648, 1706, 2986, 3040, 3064, 3089, 3120, 3161, 3188, 3488, 3574, 3851
Zero-point energy: 404 kJ/mol
Entropy at 298.15 K (vibrations below 60 cm^-1 counted as 60): 410.0 J/(mol K)
Rotational constants (GHz): 2.386, 0.967, 0.842

**C=CC[C@H]1C(=O)OC[C@H]1c1ccc(C#N)cc1, C14H13NO2**

Vibrational wavenumbers, cm⁻¹: 32, 43, 57, 86, 97, 125, 137, 169, 181, 230, 260, 293, 324, 386, 407, 410, 464, 500, 538, 548, 569, 597, 650, 662, 673, 717, 757, 783, 812, 854, 860, 870, 922, 934, 944, 967, 979, 996, 1010, 1025, 1041, 1060, 1081, 1104, 1135, 1149, 1191, 1204, 1216, 1227, 1235, 1242, 1256, 1288, 1310, 1322, 1332, 1345, 1379, 1388, 1404, 1451, 1462, 1490, 1525, 1550, 1610, 1660, 1696, 1850, 2281, 3013, 3046, 3061, 3093, 3095, 3134, 3137, 3145, 3188, 3190, 3209, 3211, 3236
Zero-point energy: 629 kJ/mol
Entropy at 298.15 K (vibrations below 60 cm^-1 counted as 60): 515.8 J/(mol K)
Rotational constants (GHz): 0.749, 0.317, 0.265